# Reaction enthalpies from bond strengths (computed, isolated molecules, 298.15 K, bond dissociation enthalpies in kJ/mol, ±2 kJ/mol)

CC(=O)c1ccc(C(=O)O)cc1 + water, O → CC(=O)c1ccc(O)cc1 + formic acid, O=CO; broken C-C in CC(=O)c1ccc(C(=O)O)cc1 445, O-H in water, O 496; formed C-O in CC(=O)c1ccc(O)cc1 471, C-H in formic acid, O=CO 412; ΔH 941 - 883 = 58 kJ/mol

CC(=O)c1ccc(C(C)(C)C)cc1 + ammonia, N → methylamine, CN + CC(=O)c1ccc(C(C)C)cc1; broken C-C in CC(=O)c1ccc(C(C)(C)C)cc1 313, N-H in ammonia, N 449; formed C-N in methylamine, CN 352, C-H in CC(=O)c1ccc(C(C)C)cc1 359; ΔH 762 - 711 = 51 kJ/mol

CC(=O)c1ccc(C(C)C)cc1 + chlorine, ClCl → chloromethane, CCl + CC(=O)c1ccc(C(C)Cl)cc1; broken C-C in CC(=O)c1ccc(C(C)C)cc1 316, Cl-Cl in chlorine, ClCl 242; formed C-Cl in chloromethane, CCl 350, C-Cl in CC(=O)c1ccc(C(C)Cl)cc1 297; ΔH 558 - 647 = -89 kJ/mol

CC(=O)c1ccc(C2CC2)cc1 + hydrogen peroxide, OO → hydroxycyclopropane, OC1CC1 + CC(=O)c1ccc(O)cc1; broken C-C in CC(=O)c1ccc(C2CC2)cc1 474, O-O in hydrogen peroxide, OO 210; formed C-O in hydroxycyclopropane, OC1CC1 430, C-O in CC(=O)c1ccc(O)cc1 471; ΔH 684 - 901 = -217 kJ/mol